Enthalpies of homolysis (computed, gas phase, 298.15 K, machine-learned potential, ±2 kJ/mol)

**C=Cc1c[nH]c2cc(C(N)=O)ccc12**

bond,radicals formed,enthalpy of homolysis (kJ/mol)
C-C,[CH]=C (vinyl radical) + NC(=O)c1ccc2[c]c[nH]c2c1,517.1
C-C,C=Cc1c[nH]c2c[c]ccc12 + N[C]=O,426.9
C-N,C=Cc1c[nH]c2cc([C]=O)ccc12 + [NH2] (amino radical),408.6
C-H,[CH]=Cc1c[nH]c2cc(C(N)=O)ccc12 + [H] (hydrogen atom),461.5
C-H,C=[C]c1c[nH]c2cc(C(N)=O)ccc12 + [H] (hydrogen atom),432.6
C-H,C=Cc1[c][nH]c2cc(C(N)=O)ccc12 + [H] (hydrogen atom),499.5
N-H,C=CC1=C[N]c2cc(C(N)=O)ccc21 + [H] (hydrogen atom),364.0
C-H,C=Cc1c[nH]c2[c]c(C(N)=O)ccc12 + [H] (hydrogen atom),471.6
N-H,C=Cc1c[nH]c2cc(C([NH])=O)ccc12 + [H] (hydrogen atom),461.0
C-H,C=Cc1c[nH]c2cc(C(N)=O)[c]cc12 + [H] (hydrogen atom),464.6
C-H,C=Cc1c[nH]c2cc(C(N)=O)c[c]c12 + [H] (hydrogen atom),468.1

**O=S(=O)(NC1CCCC1)c1cnncn1**

bond,radicals formed,enthalpy of homolysis (kJ/mol)
N-S,O=[S](=O)c1cnncn1 + [NH]C1CCCC1,330.1
C-N,[NH]S(=O)(=O)c1cnncn1 + [CH]1CCCC1,383.3
C-S,O=[S](=O)NC1CCCC1 + [c]1cnncn1,309.2
N-H,O=S(=O)([N]C1CCCC1)c1cnncn1 + [H] (hydrogen atom),429.1
C-H,O=S(=O)(N[C]1CCCC1)c1cnncn1 + [H] (hydrogen atom),388.6
C-H,O=S(=O)(NC1[CH]CCC1)c1cnncn1 + [H] (hydrogen atom),405.0
C-H,O=S(=O)(NC1C[CH]CC1)c1cnncn1 + [H] (hydrogen atom),404.0
C-H,O=S(=O)(NC1CCCC1)c1[c]nncn1 + [H] (hydrogen atom),467.2
C-H,O=S(=O)(NC1CCCC1)c1cnn[c]n1 + [H] (hydrogen atom),464.3

**NC=CCc1ccccc1**

bond,radicals formed,enthalpy of homolysis (kJ/mol)
C-N,[NH2] (amino radical) + [CH]=CCc1ccccc1,428.6
C-C,[CH]=CN + [CH2]c1ccccc1 (benzyl radical),376.6
C-C,[CH2]C=CN + [c]1ccccc1 (phenyl radical),357.2
N-H,[NH]C=CCc1ccccc1 + [H] (hydrogen atom),362.0
C-H,N[C]=CCc1ccccc1 + [H] (hydrogen atom),450.8
C-H,NC=[C]Cc1ccccc1 + [H] (hydrogen atom),462.4
C-H,NC=C[CH]c1ccccc1 + [H] (hydrogen atom),318.4
C-H,NC=CCc1[c]cccc1 + [H] (hydrogen atom),470.6
C-H,NC=CCc1c[c]ccc1 + [H] (hydrogen atom),470.2
C-H,NC=CCc1cc[c]cc1 + [H] (hydrogen atom),472.1

**O=CC=NC(=O)Cc1ccco1**

bond,radicals formed,enthalpy of homolysis (kJ/mol)
C-C,[CH]=O (formyl radical) + [CH]=NC(=O)Cc1ccco1,359.4
C-N,[N]=CC=O + O=[C]Cc1ccco1,325.0
C-C,O=[C]N=CC=O + [CH2]c1ccco1,199.8
C-C,[CH2]C(=O)N=CC=O + [c]1ccco1,446.3
C-H,O=[C]C=NC(=O)Cc1ccco1 + [H] (hydrogen atom),356.4
C-H,O=C[C]=NC(=O)Cc1ccco1 + [H] (hydrogen atom),405.4
C-H,O=CC=NC(=O)[CH]c1ccco1 + [H] (hydrogen atom),329.3
C-H,O=CC=NC(=O)Cc1[c]cco1 + [H] (hydrogen atom),503.3
C-H,O=CC=NC(=O)Cc1c[c]co1 + [H] (hydrogen atom),503.0
C-H,O=CC=NC(=O)Cc1cc[c]o1 + [H] (hydrogen atom),503.6